Conformers (calculated, gas phase, atoms numbered as in the SMILES, hydrogens last, ±0.1 kcal/mol)

CC(=O)N(C)c1nnns1:

conformer: shape | relative energy (kcal/mol)
1: C1-C2-N4-C5 2°; C2-N4-C6-N7 -177° | 0.00
2: C1-C2-N4-C5 -180°; C2-N4-C6-N7 -1° | 5.17
3: C1-C2-N4-C5 -180°; C2-N4-C6-N7 180° | 5.60

C=CC(=O)Cc1ccc(Cl)cc1:

1: C1-C2-C3-O4 176°; C2-C3-C5-C6 81°; C3-C5-C6-C7 52° | 0.00
2: C1-C2-C3-O4 -5°; C2-C3-C5-C6 68°; C3-C5-C6-C7 -119° | 0.14
3: C1-C2-C3-O4 -3°; C2-C3-C5-C6 68°; C3-C5-C6-C7 -114° | 0.14
4: C1-C2-C3-O4 -180°; C2-C3-C5-C6 179°; C3-C5-C6-C7 90° | 0.77
5: C1-C2-C3-O4 0°; C2-C3-C5-C6 180°; C3-C5-C6-C7 89° | 0.96

Cc1ccc(CC(=O)[C@@H](O)[Si](C)(C)C)cc1:

1: C4-C5-C6-C7 42°; C5-C6-C7-O8 -70°; C6-C7-C9-O10 173°; C7-C9-O10-H25 1°; C7-C9-Si11-C12 -47°; hydrogen bond O10-H···O8 1.96 Å | 0.00
2: C4-C5-C6-C7 -63°; C5-C6-C7-O8 99°; C6-C7-C9-O10 166°; C7-C9-O10-H25 4°; C7-C9-Si11-C12 -173°; hydrogen bond O10-H···O8 1.99 Å | 0.32
3: C4-C5-C6-C7 -68°; C5-C6-C7-O8 92°; C6-C7-C9-O10 164°; C7-C9-O10-H25 7°; C7-C9-Si11-C12 63°; hydrogen bond O10-H···O8 2.01 Å | 0.33
4: C4-C5-C6-C7 -57°; C5-C6-C7-O8 122°; C6-C7-C9-O10 170°; C7-C9-O10-H25 5°; C7-C9-Si11-C12 -52°; hydrogen bond O10-H···O8 1.97 Å | 0.46
5: C4-C5-C6-C7 -63°; C5-C6-C7-O8 108°; C6-C7-C9-O10 -17°; C7-C9-O10-H25 85°; C7-C9-Si11-C12 147° | 1.82

OC[C@@H](O)/C=C/Cc1ccccc1:

1: H14-O1-C2-C3 -50°; O1-C2-C3-O4 58°; C2-C3-O4-H18 180°; C2-C3-C5-C6 122°; C5-C6-C7-C8 -1° | 0.00
2: H14-O1-C2-C3 -50°; O1-C2-C3-O4 58°; C2-C3-O4-H18 -179°; C2-C3-C5-C6 121°; C5-C6-C7-C8 -120° | 0.11
3: H14-O1-C2-C3 -50°; O1-C2-C3-O4 58°; C2-C3-O4-H18 -178°; C2-C3-C5-C6 121°; C5-C6-C7-C8 119° | 0.21
4: H14-O1-C2-C3 54°; O1-C2-C3-O4 -60°; C2-C3-O4-H18 166°; C2-C3-C5-C6 129°; C5-C6-C7-C8 118° | 0.40
5: H14-O1-C2-C3 -60°; O1-C2-C3-O4 -56°; C2-C3-O4-H18 37°; C2-C3-C5-C6 -114°; C5-C6-C7-C8 121°; hydrogen bond O4-H···O1 2.24 Å | 0.70

OC[C@@H](O)/C=C\Cc1ccccc1:

1: H14-O1-C2-C3 -50°; O1-C2-C3-O4 59°; C2-C3-O4-H18 -172°; C2-C3-C5-C6 144°; C5-C6-C7-C8 76° | 0.00
2: H14-O1-C2-C3 50°; O1-C2-C3-O4 -58°; C2-C3-O4-H18 177°; C2-C3-C5-C6 146°; C5-C6-C7-C8 58° | 0.01
3: H14-O1-C2-C3 -50°; O1-C2-C3-O4 58°; C2-C3-O4-H18 179°; C2-C3-C5-C6 117°; C5-C6-C7-C8 121° | 0.26
4: H14-O1-C2-C3 53°; O1-C2-C3-O4 -59°; C2-C3-O4-H18 161°; C2-C3-C5-C6 134°; C5-C6-C7-C8 -111° | 0.53
5: H14-O1-C2-C3 -166°; O1-C2-C3-O4 58°; C2-C3-O4-H18 -46°; C2-C3-C5-C6 101°; C5-C6-C7-C8 -94°; hydrogen bond O4-H···O1 2.22 Å | 0.78

CCOc1cc(O)c(Br)c(P(C)C)c1:

1: C1-C2-O3-C4 -180°; C2-O3-C4-C5 -1°; C5-C6-O7-H21 -179°; C8-C10-P11-C12 79° | 0.00
2: C1-C2-O3-C4 -179°; C2-O3-C4-C5 178°; C5-C6-O7-H21 -180°; C8-C10-P11-C12 79° | 0.42
3: C1-C2-O3-C4 180°; C2-O3-C4-C5 0°; C5-C6-O7-H21 -180°; C8-C10-P11-C12 130° | 1.72
4: C1-C2-O3-C4 180°; C2-O3-C4-C5 -180°; C5-C6-O7-H21 180°; C8-C10-P11-C12 129° | 1.97